# Bond lengths and angles, computed (isolated molecules, atoms numbered as in the SMILES, hydrogens last)

## O=C(O)N1CCCC1=O

bond: length (Å)
O1=C2: 1.198
C2-O3: 1.323
C2-N4: 1.410
N4-C5: 1.462
C5-C6: 1.531
C6-C7: 1.528
C7-C8: 1.508
C8=O9: 1.221
C8-N4: 1.373

angle: value (degrees)
O1-C2-O3: 124.7
O1-C2-N4: 120.7
O3-C2-N4: 114.7
C2-N4-C5: 120.7
C2-N4-C8: 125.9
C5-N4-C8: 113.2
N4-C5-C6: 102.6
C5-C6-C7: 104.0
C6-C7-C8: 103.7
C7-C8-O9: 127.3
C7-C8-N4: 107.8
O9-C8-N4: 124.9

## CC(=O)OC[C@H](C)CC(F)(F)F

bond: length (Å)
C1-C2: 1.498
C2=O3: 1.203
C2-O4: 1.351
O4-C5: 1.435
C5-C6: 1.520
C6-C7: 1.525
C6-C8: 1.529
C8-C9: 1.503
C9-F10: 1.340
C9-F11: 1.340
C9-F12: 1.340

angle: value (degrees)
C1-C2-O3: 125.7
C1-C2-O4: 110.9
O3-C2-O4: 123.5
C2-O4-C5: 115.3
O4-C5-C6: 112.0
C5-C6-C7: 108.5
C5-C6-C8: 109.4
C7-C6-C8: 112.9
C6-C8-C9: 114.4
C8-C9-F10: 113.1
C8-C9-F11: 111.0
C8-C9-F12: 111.7
F10-C9-F11: 106.8
F10-C9-F12: 106.9

## C=Cc1cccc(OCCN)c1

bond: length (Å)
C1=C2: 1.336
C2-C3: 1.469
C3:C4: 1.392
C4:C5: 1.394
C5:C6: 1.382
C6:C7: 1.399
C7-O8: 1.360
O8-C9: 1.421
C9-C10: 1.507
C10-N11: 1.458
C7:C12: 1.387
C12:C3: 1.403

angle: value (degrees)
C1-C2-C3: 126.8
C2-C3-C4: 118.8
C2-C3-C12: 122.0
C4-C3-C12: 119.3
C3-C4-C5: 120.3
C4-C5-C6: 120.5
C5-C6-C7: 119.5
C6-C7-O8: 115.5
C6-C7-C12: 120.4
O8-C7-C12: 124.1
C7-O8-C9: 117.6
O8-C9-C10: 106.8
C9-C10-N11: 109.5
C7-C12-C3: 120.0